## Reaction thermochemistry (calculated, gas phase, 298.15 K, ±4 kJ/mol)

reaction: ΔH (kJ/mol) | Gibbs energy of reaction (kJ/mol)
CCc1c(CN)cccc1C(F)(F)F + ClCl (chlorine) = CC(Cl)c1c(CN)cccc1C(F)(F)F + Cl (hydrogen chloride): -112.7 | -108.5
CCc1c(CN)cccc1C(F)(F)F + O[N+](=O)[O-] (nitric acid) = CCc1c(CN)ccc([N+](=O)[O-])c1C(F)(F)F + O (water): -84.4 | -77.6
CCc1c(CN)cccc1C(F)(F)F + ClCl (chlorine) = CCc1c(C(F)(F)F)ccc(Cl)c1CN + Cl (hydrogen chloride): -121.2 | -118.8
CCc1c(CN)cccc1C(F)(F)F + O[N+](=O)[O-] (nitric acid) = CCc1c(C(F)(F)F)ccc([N+](=O)[O-])c1CN + O (water): -113.9 | -106.3
CCc1c(CN)cccc1C(F)(F)F + ClCl (chlorine) = CCc1c(CN)ccc(Cl)c1C(F)(F)F + Cl (hydrogen chloride): -91.4 | -88.1
CCc1c(CN)cccc1C(F)(F)F + C (methane) = CC (ethane) + Cc1c(CN)cccc1C(F)(F)F: 10.0 | 3.4
CCc1c(CN)cccc1C(F)(F)F + C (methane) = CCc1c(C)cccc1CN + FC(F)F (fluoroform): 20.0 | 10.9
CCc1c(CN)cccc1C(F)(F)F + ClCl (chlorine) = CCc1c(C(N)Cl)cccc1C(F)(F)F + Cl (hydrogen chloride): -139.9 | -136.4